**Reaction thermochemistry, calculated (isolated molecules, 298.15 K, machine-learned potential, ±3 kJ/mol)**

reaction,ΔH (kJ/mol),ΔG (kJ/mol)
FC(F)(F)C1CSCS1 + OO = O=S1CSC(C(F)(F)F)C1 + O,-216,-210
FC(F)(F)C1CSCS1 + C = CC1CSCS1 + FC(F)F,22,15
FC(F)(F)C1CSCS1 + ClCl = FC(F)(F)C1CSC(Cl)S1 + Cl,-113,-109
FC(F)(F)C1CSCS1 + ClCl = FC(F)(F)C1(Cl)CSCS1 + Cl,-100,-96
FC(F)(F)C1CSCS1 + OO = O=S1CSCC1C(F)(F)F + O,-203,-197